Vibrations, calculated (isolated molecules, harmonic)

CC(=O)C[C@@H](F)OC(F)(F)F, C5H6F4O2

Frequencies (harmonic, cm-1): 23, 31, 56, 100, 135, 170, 186, 306, 320, 388, 439, 466, 495, 535, 599, 619, 669, 702, 822, 857, 922, 962, 1027, 1087, 1109, 1158, 1202, 1228, 1233, 1288, 1315, 1337, 1397, 1412, 1452, 1466, 1475, 1486, 1782, 3044, 3062, 3113, 3116, 3138, 3169
Zero-point energy: 304.4 kJ/mol
Entropy at 298.15 K (vibrations below 60 cm^-1 counted as 60): 441.2 J/(mol K)
Rotational constants (GHz): 1.770, 0.691, 0.586

CC(=O)C[C@@H](F)P(C)C, C6H12FOP

Frequencies (harmonic, cm-1): 30, 60, 73, 114, 168, 183, 194, 200, 211, 243, 280, 382, 393, 459, 522, 577, 688, 732, 752, 812, 837, 868, 902, 914, 949, 975, 1010, 1076, 1091, 1183, 1251, 1261, 1316, 1328, 1346, 1371, 1397, 1466, 1468, 1472, 1477, 1480, 1484, 1486, 1777, 3037, 3038, 3039, 3057, 3065, 3110, 3118, 3126, 3128, 3132, 3133, 3164
Zero-point energy: 451.0 kJ/mol
Entropy at 298.15 K (vibrations below 60 cm^-1 counted as 60): 450.8 J/(mol K)
Rotational constants (GHz): 2.708, 0.707, 0.680

CC(=O)C[C@@H](F)c1ccc(Cl)cc1, C10H10ClFO

Frequencies (harmonic, cm-1): 31, 34, 69, 99, 135, 158, 171, 218, 276, 323, 330, 393, 414, 435, 481, 521, 547, 600, 639, 677, 731, 792, 842, 847, 849, 903, 965, 971, 988, 1034, 1036, 1067, 1106, 1120, 1126, 1192, 1198, 1210, 1240, 1307, 1322, 1328, 1385, 1394, 1409, 1443, 1462, 1473, 1486, 1533, 1623, 1649, 1772, 3037, 3043, 3086, 3107, 3114, 3165, 3196, 3197, 3214, 3215
Zero-point energy: 464.9 kJ/mol
Entropy at 298.15 K (vibrations below 60 cm^-1 counted as 60): 470.6 J/(mol K)
Rotational constants (GHz): 1.220, 0.358, 0.313

CC(=O)CC[C@@H](F)C(F)(F)F, C6H8F4O

Frequencies (harmonic, cm-1): 30, 36, 66, 95, 107, 165, 220, 242, 275, 328, 402, 446, 462, 482, 559, 578, 619, 700, 763, 806, 890, 918, 972, 1008, 1042, 1120, 1143, 1185, 1207, 1223, 1227, 1284, 1326, 1351, 1389, 1405, 1414, 1451, 1461, 1475, 1481, 1487, 1774, 3043, 3048, 3072, 3086, 3116, 3116, 3132, 3165
Zero-point energy: 367.2 kJ/mol
Entropy at 298.15 K (vibrations below 60 cm^-1 counted as 60): 449.7 J/(mol K)
Rotational constants (GHz): 2.256, 0.549, 0.524